# Bond lengths and angles (calculated, isolated molecules, atoms numbered as in the SMILES, hydrogens last)

## O/C=C/C=C\c1ccccc1

bond: length (Å)
O1-C2: 1.357
C2=C3: 1.340
C3-C4: 1.449
C4=C5: 1.347
C5-C6: 1.471
C6:C7: 1.399
C7:C8: 1.390
C8:C9: 1.391
C9:C10: 1.391
C10:C11: 1.388
C11:C6: 1.399

angle: value (degrees)
O1-C2-C3: 126.1
C2-C3-C4: 121.4
C3-C4-C5: 127.1
C4-C5-C6: 127.0
C5-C6-C7: 122.4
C5-C6-C11: 119.3
C7-C6-C11: 118.2
C6-C7-C8: 120.8
C7-C8-C9: 120.3
C8-C9-C10: 119.5
C9-C10-C11: 120.1
C10-C11-C6: 121.0

## O/C=C\C=C/c1ccccc1

bond: length (Å)
O1-C2: 1.357
C2=C3: 1.342
C3-C4: 1.449
C4=C5: 1.348
C5-C6: 1.468
C6:C7: 1.399
C7:C8: 1.390
C8:C9: 1.390
C9:C10: 1.391
C10:C11: 1.388
C11:C6: 1.400

angle: value (degrees)
O1-C2-C3: 126.7
C2-C3-C4: 124.2
C3-C4-C5: 127.3
C4-C5-C6: 127.5
C5-C6-C7: 122.8
C5-C6-C11: 118.8
C7-C6-C11: 118.3
C6-C7-C8: 120.6
C7-C8-C9: 120.4
C8-C9-C10: 119.6
C9-C10-C11: 120.0
C10-C11-C6: 121.0

## O/C=C\C=C\c1ccccc1

bond: length (Å)
O1-C2: 1.358
C2=C3: 1.343
C3-C4: 1.445
C4=C5: 1.346
C5-C6: 1.463
C6:C7: 1.401
C7:C8: 1.386
C8:C9: 1.393
C9:C10: 1.389
C10:C11: 1.390
C11:C6: 1.399

angle: value (degrees)
O1-C2-C3: 126.9
C2-C3-C4: 125.6
C3-C4-C5: 123.4
C4-C5-C6: 126.7
C5-C6-C7: 123.2
C5-C6-C11: 118.7
C7-C6-C11: 118.1
C6-C7-C8: 120.8
C7-C8-C9: 120.4
C8-C9-C10: 119.4
C9-C10-C11: 120.1
C10-C11-C6: 121.2

## OC/C=C\C=C\B(O)O

bond: length (Å)
O1-C2: 1.424
C2-C3: 1.495
C3=C4: 1.344
C4-C5: 1.453
C5=C6: 1.347
C6-B7: 1.554
B7-O8: 1.362
B7-O9: 1.369

angle: value (degrees)
O1-C2-C3: 111.2
C2-C3-C4: 126.7
C3-C4-C5: 126.4
C4-C5-C6: 123.5
C5-C6-B7: 122.0
C6-B7-O8: 119.0
C6-B7-O9: 123.4
O8-B7-O9: 117.7

## OC/C=C/C=C/C(F)(F)F

bond: length (Å)
O1-C2: 1.412
C2-C3: 1.497
C3=C4: 1.338
C4-C5: 1.451
C5=C6: 1.336
C6-C7: 1.488
C7-F8: 1.341
C7-F9: 1.342
C7-F10: 1.336

angle: value (degrees)
O1-C2-C3: 114.1
C2-C3-C4: 124.7
C3-C4-C5: 122.5
C4-C5-C6: 123.4
C5-C6-C7: 122.9
C6-C7-F8: 111.4
C6-C7-F9: 111.2
C6-C7-F10: 113.0
F8-C7-F9: 106.5
F8-C7-F10: 107.2
F9-C7-F10: 107.2

## OC/C=C\C=C\C(F)(F)F

bond: length (Å)
O1-C2: 1.422
C2-C3: 1.495
C3=C4: 1.343
C4-C5: 1.453
C5=C6: 1.336
C6-C7: 1.489
C7-F8: 1.341
C7-F9: 1.341
C7-F10: 1.336

angle: value (degrees)
O1-C2-C3: 111.1
C2-C3-C4: 126.9
C3-C4-C5: 125.8
C4-C5-C6: 122.4
C5-C6-C7: 122.9
C6-C7-F8: 111.3
C6-C7-F9: 111.2
C6-C7-F10: 112.9
F8-C7-F9: 106.6
F8-C7-F10: 107.3
F9-C7-F10: 107.3